## Bonds broken and formed (computed, gas phase, 298.15 K, bond dissociation enthalpies in kJ/mol, ±2 kJ/mol)

O=C(O)CNC(=O)NC(F)F + O (water) -> O=C(O)CNC(=O)NO + FCF: ΔH 212.4 kJ/mol
  broken: N-C in O=C(O)CNC(=O)NC(F)F 421.6, O-H in O (water) 496.4
  formed: N-O in O=C(O)CNC(=O)NO 280.5, C-H in FCF 425.1

O=C(O)CNC(=O)NCF + [H][H] (hydrogen) -> O=CNCC(=O)O + NCF: ΔH -0.4 kJ/mol
  broken: C-N in O=C(O)CNC(=O)NCF 396.9, H-H in [H][H] (hydrogen) 435.4
  formed: C-H in O=CNCC(=O)O 397.6, N-H in NCF 435.1

O=C(O)CNC(=O)NCc1ccccc1 + CCl (chloromethane) -> COC(=O)CNC(=O)NCc1ccccc1 + Cl (hydrogen chloride): ΔH 9.5 kJ/mol
  broken: O-H in O=C(O)CNC(=O)NCc1ccccc1 463.3, C-Cl in CCl (chloromethane) 349.7
  formed: O-C in COC(=O)CNC(=O)NCc1ccccc1 372.4, H-Cl in Cl (hydrogen chloride) 431.1

O=C(O)CNC(=O)Nc1ccco1 + F (hydrogen fluoride) -> O=C(O)CNC(=O)NF + c1ccoc1 (furan): ΔH 267.5 kJ/mol
  broken: N-C in O=C(O)CNC(=O)Nc1ccco1 475.1, F-H in F (hydrogen fluoride) 570.3
  formed: N-F in O=C(O)CNC(=O)NF 276.2, C-H in c1ccoc1 (furan) 501.7